# Conformers of O=C(O)[C@H](O)C[C@]12C[C@H](NC[C@@H]3NCCS3)C[C@H]1NC[C@@H]2[N+](=O)[O-], computed (isolated molecules, atoms numbered as in the SMILES, hydrogens last, from a machine-learned potential, ±0.4 kJ/mol)

conformer	shape	relative energy (kJ/mol)
1	O1-C2-O3-H25 1°; O1-C2-C4-O5 9°; C2-C4-O5-H27 -10°; C2-C4-C6-C7 -150°; C4-C6-C7-C8 71°; hydrogen bond O5-H···O1 2.07 Å	0.00
2	O1-C2-O3-H25 1°; O1-C2-C4-O5 7°; C2-C4-O5-H27 -6°; C2-C4-C6-C7 -168°; C4-C6-C7-C8 64°; hydrogen bond O5-H···O1 2.04 Å	4.69
3	O1-C2-O3-H25 0°; O1-C2-C4-O5 156°; C2-C4-O5-H27 40°; C2-C4-C6-C7 179°; C4-C6-C7-C8 48°	8.05
4	O1-C2-O3-H25 0°; O1-C2-C4-O5 13°; C2-C4-O5-H27 -18°; C2-C4-C6-C7 -173°; C4-C6-C7-C8 177°; hydrogen bond O5-H···O1 2.10 Å	11.35
5	O1-C2-O3-H25 0°; O1-C2-C4-O5 146°; C2-C4-O5-H27 48°; C2-C4-C6-C7 -175°; C4-C6-C7-C8 -70°	13.87